Computed torsional profiles (isolated molecules, the rest relaxed at each angle, atoms numbered as in the SMILES, hydrogens last, ±0.004 eV):

**O=C(O)c1cc[nH]c(=O)c1**

| O1-C2-C4-C5 angle (degrees) | energy (eV) |
| --- | --- |
| 0 | 0.000 |
| 30 | 0.046 |
| 60 | 0.166 |
| 90 | 0.238 |
| 120 | 0.168 |
| 150 | 0.066 |
| 180 | 0.028 |
| 210 | 0.066 |
| 240 | 0.168 |
| 270 | 0.238 |
| 300 | 0.166 |
| 330 | 0.046 |

**CC#Cc1ccc(C(F)F)[nH]1**

| C6-C7-C8-F9 angle (degrees) | energy (eV) |
| --- | --- |
| 0 | 0.068 |
| 30 | 0.049 |
| 60 | 0.045 |
| 90 | 0.014 |
| 120 | 0.000 |
| 150 | 0.011 |
| 180 | 0.044 |
| 210 | 0.011 |
| 240 | 0.000 |
| 270 | 0.014 |
| 300 | 0.045 |
| 330 | 0.049 |